Electron affinities of radicals, computed (isolated molecules, 298.15 K, machine-learned potential, ±3 kJ/mol)

{"radical": "COC(=O)c1cccc(-c2ccccc2)c1C[NH]", "anion": "COC(=O)c1cccc(-c2ccccc2)c1C[NH-]", "electron_affinity_kj_per_mol": 118.1}